**Proton affinities, computed (gas phase, 298.15 K, machine-learned potential, ±0.4 kcal/mol)**

CC(C)(N)CN:

{"ion_formed": "CC(C)([NH3+])CN", "atom": "N", "proton_affinity_kcal_per_mol": 231.1}
{"ion_formed": "CC(C)(N)C[NH3+]", "atom": "N", "proton_affinity_kcal_per_mol": 229.1}

COc1nc(SC)cs1:

{"ion_formed": "COc1[nH+]c(SC)cs1", "atom": "N", "proton_affinity_kcal_per_mol": 221.1}
{"ion_formed": "COc1nc([SH+]C)cs1", "atom": "S", "proton_affinity_kcal_per_mol": 201.9}
{"ion_formed": "C[OH+]c1nc(SC)cs1", "atom": "O", "proton_affinity_kcal_per_mol": 176.6}